Bond strengths, computed (isolated molecules, 298.15 K, machine-learned potential, ±0.5 kcal/mol):

CC(=O)C1CC(=O)N(C(N)=O)C1

| bond | radicals formed | bond dissociation enthalpy (kcal/mol) |
| --- | --- | --- |
| C-C | [CH3] + NC(=O)N1CC([C]=O)CC1=O | 85.9 |
| C-C | C[C]=O + NC(=O)N1C[CH]CC1=O | 80.5 |
| C-N | CC(=O)C1C[N]C(=O)C1 + N[C]=O | 103.3 |
| C-N | CC(=O)C1CC(=O)N([C]=O)C1 + [NH2] | 106.0 |
| C-H | [CH2]C(=O)C1CC(=O)N(C(N)=O)C1 + [H] | 96.2 |
| C-H | CC(=O)[C]1CC(=O)N(C(N)=O)C1 + [H] | 88.7 |
| C-H | CC(=O)C1[CH]C(=O)N(C(N)=O)C1 + [H] | 95.0 |
| N-H | CC(=O)C1CC(=O)N(C([NH])=O)C1 + [H] | 116.0 |
| C-H | CC(=O)C1[CH]N(C(N)=O)C(=O)C1 + [H] | 94.0 |

CC(=O)C1CC(=O)N(C)C1

| bond | radicals formed | bond dissociation enthalpy (kcal/mol) |
| --- | --- | --- |
| C-C | [CH3] + CN1CC([C]=O)CC1=O | 85.3 |
| C-C | C[C]=O + CN1C[CH]CC1=O | 80.7 |
| C-N | CC(=O)C1C[N]C(=O)C1 + [CH3] | 93.8 |
| C-H | [CH2]C(=O)C1CC(=O)N(C)C1 + [H] | 96.3 |
| C-H | CC(=O)[C]1CC(=O)N(C)C1 + [H] | 87.8 |
| C-H | CC(=O)C1[CH]C(=O)N(C)C1 + [H] | 95.1 |
| C-H | [CH2]N1CC(C(C)=O)CC1=O + [H] | 93.2 |
| C-H | CC(=O)C1[CH]N(C)C(=O)C1 + [H] | 92.0 |

CC(=O)C1CC(=O)N(C2CC2)C1

| bond | radicals formed | bond dissociation enthalpy (kcal/mol) |
| --- | --- | --- |
| C-C | [CH3] + O=[C]C1CC(=O)N(C2CC2)C1 | 84.9 |
| C-C | C[C]=O + O=C1C[CH]CN1C1CC1 | 80.9 |
| C-N | CC(=O)C1C[N]C(=O)C1 + [CH]1CC1 | 102.7 |
| C-H | [CH2]C(=O)C1CC(=O)N(C2CC2)C1 + [H] | 95.8 |
| C-H | CC(=O)[C]1CC(=O)N(C2CC2)C1 + [H] | 88.1 |
| C-H | CC(=O)C1[CH]C(=O)N(C2CC2)C1 + [H] | 95.5 |
| C-H | CC(=O)C1CC(=O)N([C]2CC2)C1 + [H] | 101.4 |
| C-H | CC(=O)C1CC(=O)N(C2[CH]C2)C1 + [H] | 109.4 |
| C-H | CC(=O)C1[CH]N(C2CC2)C(=O)C1 + [H] | 92.7 |

CC(=O)C1CC(=O)N(CN)C1

| bond | radicals formed | bond dissociation enthalpy (kcal/mol) |
| --- | --- | --- |
| C-C | [CH3] + NCN1CC([C]=O)CC1=O | 85.6 |
| C-C | C[C]=O + NCN1C[CH]CC1=O | 80.9 |
| C-N | CC(=O)C1C[N]C(=O)C1 + [CH2]N | 90.5 |
| C-N | [CH2]N1CC(C(C)=O)CC1=O + [NH2] | 81.5 |
| C-H | [CH2]C(=O)C1CC(=O)N(CN)C1 + [H] | 96.2 |
| C-H | CC(=O)[C]1CC(=O)N(CN)C1 + [H] | 88.2 |
| C-H | CC(=O)C1[CH]C(=O)N(CN)C1 + [H] | 95.1 |
| C-H | CC(=O)C1CC(=O)N([CH]N)C1 + [H] | 92.2 |
| N-H | CC(=O)C1CC(=O)N(C[NH])C1 + [H] | 101.7 |
| C-H | CC(=O)C1[CH]N(CN)C(=O)C1 + [H] | 92.1 |

CC(=O)C1CC(=O)N(N)C1

| bond | radicals formed | bond dissociation enthalpy (kcal/mol) |
| --- | --- | --- |
| C-C | [CH3] + NN1CC([C]=O)CC1=O | 85.0 |
| C-C | C[C]=O + NN1C[CH]CC1=O | 80.8 |
| N-N | CC(=O)C1C[N]C(=O)C1 + [NH2] | 75.5 |
| C-H | [CH2]C(=O)C1CC(=O)N(N)C1 + [H] | 96.1 |
| C-H | CC(=O)[C]1CC(=O)N(N)C1 + [H] | 88.4 |
| C-H | CC(=O)C1[CH]C(=O)N(N)C1 + [H] | 95.4 |
| N-H | CC(=O)C1CC(=O)N([NH])C1 + [H] | 82.7 |
| C-H | CC(=O)C1[CH]N(N)C(=O)C1 + [H] | 92.2 |

CC(=O)C1CC(=O)N(O)C1

| bond | radicals formed | bond dissociation enthalpy (kcal/mol) |
| --- | --- | --- |
| C-C | [CH3] + O=[C]C1CC(=O)N(O)C1 | 85.5 |
| C-C | C[C]=O + O=C1C[CH]CN1O | 81.1 |
| N-O | CC(=O)C1C[N]C(=O)C1 + [OH] | 69.1 |
| C-H | [CH2]C(=O)C1CC(=O)N(O)C1 + [H] | 96.2 |
| C-H | CC(=O)[C]1CC(=O)N(O)C1 + [H] | 89.2 |
| C-H | CC(=O)C1[CH]C(=O)N(O)C1 + [H] | 94.9 |
| O-H | CC(=O)C1CC(=O)N([O])C1 + [H] | 80.2 |
| C-H | CC(=O)C1[CH]N(O)C(=O)C1 + [H] | 92.8 |

CC(=O)C1CC(=O)N(S(C)(=O)=O)C1

| bond | radicals formed | bond dissociation enthalpy (kcal/mol) |
| --- | --- | --- |
| C-C | [CH3] + CS(=O)(=O)N1CC([C]=O)CC1=O | 85.9 |
| C-C | C[C]=O + CS(=O)(=O)N1C[CH]CC1=O | 80.8 |
| N-S | CC(=O)C1C[N]C(=O)C1 + C[S](=O)=O | 76.8 |
| C-S | CC(=O)C1CC(=O)N([S](=O)=O)C1 + [CH3] | 79.1 |
| C-H | [CH2]C(=O)C1CC(=O)N(S(C)(=O)=O)C1 + [H] | 96.6 |
| C-H | CC(=O)[C]1CC(=O)N(S(C)(=O)=O)C1 + [H] | 89.5 |
| C-H | CC(=O)C1[CH]C(=O)N(S(C)(=O)=O)C1 + [H] | 95.1 |
| C-H | [CH2]S(=O)(=O)N1CC(C(C)=O)CC1=O + [H] | 105.1 |
| C-H | CC(=O)C1[CH]N(S(C)(=O)=O)C(=O)C1 + [H] | 94.0 |

CC(=O)C1CC(=O)N(S)C1

| bond | radicals formed | bond dissociation enthalpy (kcal/mol) |
| --- | --- | --- |
| C-C | [CH3] + O=[C]C1CC(=O)N(S)C1 | 85.7 |
| C-C | C[C]=O + O=C1C[CH]CN1S | 80.6 |
| N-S | CC(=O)C1C[N]C(=O)C1 + [SH] | 70.5 |
| C-H | [CH2]C(=O)C1CC(=O)N(S)C1 + [H] | 95.9 |
| C-H | CC(=O)[C]1CC(=O)N(S)C1 + [H] | 89.0 |
| C-H | CC(=O)C1[CH]C(=O)N(S)C1 + [H] | 95.5 |
| S-H | CC(=O)C1CC(=O)N([S])C1 + [H] | 75.0 |
| C-H | CC(=O)C1[CH]N(S)C(=O)C1 + [H] | 93.4 |